## Computed enthalpies of homolysis of COC(C)(Cl)OC (isolated molecules, 298.15 K, some bonds left out, ±0.4 kcal/mol)

bond	radicals formed	enthalpy of homolysis (kcal/mol)
C-Cl	CO[C](C)OC + [Cl]	85.6
C-C	CO[C](Cl)OC + [CH3]	88.9
C-O	C[O] + CO[C](C)Cl	89.2
C-H	[CH2]OC(C)(Cl)OC + [H]	97.9
C-H	[CH2]C(Cl)(OC)OC + [H]	103.3